Conformers (computed, gas phase, atoms numbered as in the SMILES, hydrogens last, machine-learned potential, ±0.1 kcal/mol)

COc1c(O)c(Br)cc2ccnc(SCC#N)c12:

conformer: shape | relative energy (kcal/mol)
- 1: C1-O2-C3-C4 90°; C3-C4-O5-H22 9°; N12-C13-S14-C15 -5°; C13-S14-C15-C16 -72° | 0.00
- 2: C1-O2-C3-C4 89°; C3-C4-O5-H22 9°; N12-C13-S14-C15 -3°; C13-S14-C15-C16 -178° | 0.74
- 3: C1-O2-C3-C4 70°; C3-C4-O5-H22 178°; N12-C13-S14-C15 -4°; C13-S14-C15-C16 -176° | 0.87

COc1c(O)c(Cl)cc([N+](=O)[O-])c1NC(C)=O:

- 1: C1-O2-C3-C4 -61°; C3-C4-O5-H21 -178°; C8-C9-N10-O11 23°; C9-C13-N14-C15 124°; C13-N14-C15-C16 -179°; hydrogen bond N14-H···O12 1.98 Å | 0.00
- 2: C1-O2-C3-C4 137°; C3-C4-O5-H21 1°; C8-C9-N10-O11 -156°; C9-C13-N14-C15 121°; C13-N14-C15-C16 -168°; hydrogen bond N14-H···O11 1.94 Å | 0.95
- 3: C1-O2-C3-C4 111°; C3-C4-O5-H21 5°; C8-C9-N10-O11 20°; C9-C13-N14-C15 120°; C13-N14-C15-C16 -171°; hydrogen bond N14-H···O12 1.96 Å | 1.19
- 4: C1-O2-C3-C4 -66°; C3-C4-O5-H21 -178°; C8-C9-N10-O11 141°; C9-C13-N14-C15 -45°; C13-N14-C15-C16 -174° | 2.47
- 5: C1-O2-C3-C4 96°; C3-C4-O5-H21 8°; C8-C9-N10-O11 142°; C9-C13-N14-C15 -47°; C13-N14-C15-C16 178° | 2.52

COc1c(O)c(Cn2ncc(CCO)n2)nc2onnc12:

- 1: C1-O2-C3-C4 180°; C3-C4-O5-H25 143°; C4-C6-C7-N8 72°; C6-C7-N8-N9 108°; C10-C11-C12-C13 64°; hydrogen bond O5-H···N15 1.82 Å | 0.00
- 2: C1-O2-C3-C4 -180°; C3-C4-O5-H25 1°; C4-C6-C7-N8 177°; C6-C7-N8-N9 90°; C10-C11-C12-C13 -122°; hydrogen bond O14-H···N15 2.11 Å | 0.02
- 3: C1-O2-C3-C4 178°; C3-C4-O5-H25 -1°; C4-C6-C7-N8 -168°; C6-C7-N8-N9 -95°; C10-C11-C12-C13 126°; hydrogen bond O14-H···N15 2.09 Å | 0.06
- 4: C1-O2-C3-C4 -175°; C3-C4-O5-H25 2°; C4-C6-C7-N8 96°; C6-C7-N8-N9 132°; C10-C11-C12-C13 -137°; hydrogen bond O14-H···N15 2.04 Å | 0.20
- 5: C1-O2-C3-C4 179°; C3-C4-O5-H25 1°; C4-C6-C7-N8 62°; C6-C7-N8-N9 42°; C10-C11-C12-C13 138°; hydrogen bond O14-H···N15 2.10 Å | 0.55

COc1c(O)cc(CCO)cc1NC(=O)[C@@H]1C[C@H]2CC[C@H]2C1:

- 1: C1-O2-C3-C4 92°; C3-C4-O5-H26 10°; C6-C7-C8-C9 -89°; C7-C8-C9-O10 178°; C8-C9-O10-H32 65° | 0.00
- 2: C1-O2-C3-C4 91°; C3-C4-O5-H26 10°; C6-C7-C8-C9 88°; C7-C8-C9-O10 -179°; C8-C9-O10-H32 -178° | 1.57
- 3: C1-O2-C3-C4 -69°; C3-C4-O5-H26 -178°; C6-C7-C8-C9 -83°; C7-C8-C9-O10 -63°; C8-C9-O10-H32 51° | 2.43
- 4: C1-O2-C3-C4 -92°; C3-C4-O5-H26 -10°; C6-C7-C8-C9 -83°; C7-C8-C9-O10 179°; C8-C9-O10-H32 178° | 3.36
- 5: C1-O2-C3-C4 -92°; C3-C4-O5-H26 -10°; C6-C7-C8-C9 -80°; C7-C8-C9-O10 -60°; C8-C9-O10-H32 -57° | 3.98

COc1c(O)cc(CCO)cc1NC(=O)[C@H]1C[C@H]2CC[C@H]2C1:

- 1: C1-O2-C3-C4 -92°; C3-C4-O5-H26 -10°; C6-C7-C8-C9 86°; C7-C8-C9-O10 -68°; C8-C9-O10-H32 173° | 0.00
- 2: C1-O2-C3-C4 93°; C3-C4-O5-H26 10°; C6-C7-C8-C9 -104°; C7-C8-C9-O10 66°; C8-C9-O10-H32 -171° | 0.13
- 3: C1-O2-C3-C4 -92°; C3-C4-O5-H26 -9°; C6-C7-C8-C9 77°; C7-C8-C9-O10 58°; C8-C9-O10-H32 52° | 0.36
- 4: C1-O2-C3-C4 71°; C3-C4-O5-H26 178°; C6-C7-C8-C9 88°; C7-C8-C9-O10 -178°; C8-C9-O10-H32 -66° | 1.35
- 5: C1-O2-C3-C4 70°; C3-C4-O5-H26 178°; C6-C7-C8-C9 94°; C7-C8-C9-O10 -62°; C8-C9-O10-H32 60° | 1.43

COc1c(O)ccc(CCO)c1C(/C=N/O)=N/O:

- 1: C1-O2-C3-C4 95°; C3-C4-O5-H22 9°; C7-C8-C9-C10 -90°; C8-C9-C10-O11 61°; C9-C10-O11-H29 -62° | 0.00
- 2: C1-O2-C3-C4 -96°; C3-C4-O5-H22 -8°; C7-C8-C9-C10 87°; C8-C9-C10-O11 -179°; C9-C10-O11-H29 -180° | 1.15
- 3: C1-O2-C3-C4 -96°; C3-C4-O5-H22 -8°; C7-C8-C9-C10 -97°; C8-C9-C10-O11 62°; C9-C10-O11-H29 64° | 2.36
- 4: C1-O2-C3-C4 94°; C3-C4-O5-H22 9°; C7-C8-C9-C10 -1°; C8-C9-C10-O11 64°; C9-C10-O11-H29 53° | 2.74
- 5: C1-O2-C3-C4 -92°; C3-C4-O5-H22 -9°; C7-C8-C9-C10 19°; C8-C9-C10-O11 -75°; C9-C10-O11-H29 -175° | 3.08